# Proton affinities of OOCc1ccccc1, computed (isolated molecules, 298.15 K, from a machine-learned potential, ±0.5 kcal/mol)

ion formed,atom,proton affinity (kcal/mol)
O[OH+]Cc1ccccc1,O,185.0